# Interaction energies (computed, isolated molecules, molecules kept rigid in the shapes that they have in contact, zero with the same shapes far apart, machine-learned potential, ±0.1 kcal/mol)

## CC(=N)CO and trimethylamine, CN(C)C, H···N

distance (Å),energy (kcal/mol)
1.43,-2.2
1.63,-8.4
1.83,-9.7
2.03,-9.0
2.23,-7.6
2.53,-5.4
2.83,-3.7
3.33,-1.9
3.83,-0.9
4.83,-0.3
5.83,-0.1
7.83,0.0

## C#C[C@@](C)(N)O and methylamine, CN, H···N

distance (Å),energy (kcal/mol)
1.44,-3.4
1.64,-9.4
1.84,-10.7
2.04,-10.0
2.24,-8.5
2.54,-6.2
2.84,-4.3
3.34,-2.2
3.84,-1.1
4.84,-0.3
5.84,-0.1
7.84,0.0

## OCCBCCl and benzonitrile, N#Cc1ccccc1, B···C

distance (Å),energy (kcal/mol)
2.85,-6.3
3.05,-8.6
3.25,-9.2
3.45,-8.8
3.65,-8.0
3.95,-6.6
4.25,-5.3
4.75,-3.5
5.25,-2.3
6.25,-1.0
7.25,-0.5
9.25,-0.2

## hydrogen peroxide, OO and glyoxal, O=CC=O, H···O

distance (Å),energy (kcal/mol)
1.54,-2.2
1.74,-6.0
1.94,-6.9
2.14,-6.4
2.34,-5.6
2.64,-4.2
2.94,-3.0
3.44,-1.7
3.94,-1.0
4.94,-0.4
5.94,-0.2
7.94,0.0

## CN(C)CC=S and ammonia, N, N···H

distance (Å),energy (kcal/mol)
1.85,-1.4
2.05,-3.6
2.25,-4.1
2.45,-3.8
2.65,-3.3
2.95,-2.5
3.25,-1.8
3.75,-1.0
4.25,-0.6
5.25,-0.2
6.25,-0.1
8.25,0.0

## methylammonium, C[NH3+] and hydrogen bromide, Br, H···Br

distance (Å),energy (kcal/mol)
2.01,-4.1
2.21,-7.3
2.41,-8.0
2.61,-7.6
2.81,-6.7
3.11,-5.4
3.41,-4.2
3.91,-2.8
4.41,-2.0
5.41,-1.1
6.41,-0.6
8.41,-0.3